## Conformers, computed (isolated molecules, atoms numbered as in the SMILES, hydrogens last, ±0.4 kJ/mol)

### C(=C/c1nc2c([nH]1)C[C@H]1CCC[C@H]1C2)/c1ncccn1

conformer,shape,energy above the lowest (kJ/mol)
1,C1-C2-C3-N4 179°; C2-C1-C15-N16 -179°; hydrogen bond N7-H···N20 1.86 Å,0.00
2,C1-C2-C3-N4 -180°; C2-C1-C15-N16 180°; hydrogen bond N7-H···N20 1.87 Å,0.19

### C(=C\c1nc2c([nH]1)C[C@H]1CCC[C@H]1C2)/c1ncccn1

conformer,shape,energy above the lowest (kJ/mol)
1,C1-C2-C3-N4 -178°; C2-C1-C15-N16 0°,0.00
2,C1-C2-C3-N4 1°; C2-C1-C15-N16 -180°,0.67
3,C1-C2-C3-N4 1°; C2-C1-C15-N16 0°,0.95
4,C1-C2-C3-N4 180°; C2-C1-C15-N16 0°,14.43
5,C1-C2-C3-N4 0°; C2-C1-C15-N16 -179°,15.38